Relaxed molecules: calculated positions (Å); atoms in no particular order

atom x y z
H1 -0.302 -2.485 0.079
C2 1.007 -1.140 1.137
C3 1.891 -1.042 2.215
H4 2.805 -2.043 3.900
H5 -0.471 1.908 -3.608
H6 -0.903 -0.602 -0.792
H7 -2.409 4.196 -0.454
C8 0.367 -2.366 0.920
C9 -0.338 1.393 -1.452
H10 -0.885 4.364 -2.310
H11 -3.230 4.000 -2.699
C12 -0.880 1.260 -2.847
C13 -1.749 1.871 -1.774
Si14 -2.098 3.685 -1.804
C15 2.124 -2.117 3.066
H16 0.408 2.162 -1.298
C17 0.585 -3.450 1.758
C18 1.461 -3.302 2.820
C19 -0.175 0.187 -0.628
H20 1.483 0.856 0.443
H21 2.402 -0.105 2.395
H22 0.099 -4.399 1.594
H23 -2.531 1.221 -1.398
C24 0.790 0.035 0.288
H25 -1.129 0.264 -3.185
F26 1.676 -4.351 3.633

Bonds of each atom but hydrogen, with their lengths:
C2: C3 1.398, C8 1.400, C24 1.466
C3: C2 1.398, C15 1.391, H21 1.082
C8: H1 1.081, C2 1.400, C17 1.387
C9: C12 1.502, C13 1.524, H16 1.082, C19 1.470
C12: H5 1.080, C9 1.502, C13 1.510, H25 1.081
C13: C9 1.524, C12 1.510, Si14 1.848, H23 1.084
Si14: H7 1.477, H10 1.479, H11 1.477, C13 1.848
C15: C3 1.391, H4 1.079, C18 1.380
C17: C8 1.387, C18 1.385, H22 1.079
C18: C15 1.380, C17 1.385, F26 1.344
C19: H6 1.086, C9 1.470, C24 1.339
C24: C2 1.466, C19 1.339, H20 1.086
F26: C18 1.344

Double bond: C19=C24
Aromatic bonds: C2:C3, C2:C8, C3:C15, C8:C17, C15:C18, C17:C18

SMILES: Fc1ccc(/C=C/[C@H]2C[C@@H]2[SiH3])cc1

Atoms in the order of the SMILES: F26, C18, C17, C8, C2, C24, C19, C9, C12, C13, Si14, C3, C15

---

atom x y z
H1 3.108 -2.251 0.659
H2 3.705 -1.626 2.197
C3 -2.092 0.361 -0.319
C4 -0.603 0.648 -0.406
H5 4.585 -1.288 0.706
C6 3.593 -1.401 1.138
H7 -0.347 0.994 -1.413
H8 -2.643 2.154 0.077
C9 -1.862 -1.974 -1.133
H10 1.603 2.511 -0.314
O11 -2.860 1.514 -0.609
C12 -0.153 1.708 0.566
C13 1.338 2.014 0.624
O14 -0.931 2.333 1.257
C15 2.160 0.819 0.796
H16 -0.820 -3.959 -0.792
H17 -3.603 -0.811 -1.262
C18 2.805 -0.188 0.949
C19 -1.301 -3.025 -0.946
H20 -0.020 -0.256 -0.228
H21 1.496 2.724 1.433
H22 -2.309 -0.313 -2.337
C23 -2.523 -0.688 -1.335
H24 -2.323 -0.003 0.687

Bonds of each atom but hydrogen, with their lengths:
C3: C4 1.519, O11 1.415, C23 1.523, H24 1.094
C4: C3 1.519, H7 1.095, C12 1.507, H20 1.090
C6: H1 1.090, H2 1.088, H5 1.088, C18 1.459
C9: C19 1.206, C23 1.460
O11: C3 1.415, H8 0.963
C12: C4 1.507, C13 1.523, O14 1.214
C13: H10 1.094, C12 1.523, C15 1.461, H21 1.088
O14: C12 1.214
C15: C13 1.461, C18 1.206
C18: C6 1.459, C15 1.206
C19: C9 1.206, H16 1.062
C23: C3 1.523, C9 1.460, H17 1.089, H22 1.091

Double bond: C12=O14
Triple bonds: C9#C19, C15#C18

SMILES: C#CC[C@H](O)CC(=O)CC#CC

Atoms in the order of the SMILES: C19, C9, C23, C3, O11, C4, C12, O14, C13, C15, C18, C6